**Deprotonation enthalpies (computed, isolated molecules, 298.15 K, ±0.02 eV)**

CC(=O)CSCCl

| ion formed | atom | deprotonation enthalpy (eV) |
| --- | --- | --- |
| CC(=O)[CH-]SCCl | C | 15.122 |
| [CH2-]C(=O)CSCCl | C | 15.433 |

CCCNC(=O)OCC(C)C

| ion formed | atom | deprotonation enthalpy (eV) |
| --- | --- | --- |
| CCC[N-]C(=O)OCC(C)C | N | 15.583 |

OCCc1cncnc1Oc1cnc2cccc(C(F)F)c2c1

| ion formed | atom | deprotonation enthalpy (eV) |
| --- | --- | --- |
| [O-]CCc1cncnc1Oc1cnc2cccc(C(F)F)c2c1 | O | 15.670 |

NCC(F)CC(F)F

| ion formed | atom | deprotonation enthalpy (eV) |
| --- | --- | --- |
| [NH-]CC(F)CC(F)F | N | 16.665 |